Isomers, calculated (isolated molecules, 298.15 K)

C13H15Br2N3 (±0.3 kcal/mol)

| isomer | relative enthalpy (kcal/mol) |
| --- | --- |
| N#CC[C@@]1(NN)CCc2ccccc2[C@@H](Br)[C@H]1Br | 0.0 |
| N#CC[C@@]1(NN)CCc2ccccc2[C@H](Br)[C@H]1Br | 2.0 |
| N#CC[C@@]1(NN)CCc2ccccc2[C@H](Br)[C@@H]1Br | 2.0 |
| N#CC[C@@]1(NN)CCc2ccccc2[C@@H](Br)[C@@H]1Br | 3.5 |

C9H11F3NP (±0.6 kcal/mol)

| isomer | relative enthalpy (kcal/mol) |
| --- | --- |
| CP(C)c1c(N)cccc1C(F)(F)F | 0.0 |
| NC[P@@H]Cc1ccc(C(F)(F)F)cc1 | 6.0 |
| NCC[P@@H]c1ccc(C(F)(F)F)cc1 | 7.5 |

C10H16ClF3NO2PS2 (±0.3 kcal/mol)

| isomer | relative enthalpy (kcal/mol) |
| --- | --- |
| C=CCNS(=O)(=O)[C@@]1(Cl)SC[C@@H](P(C)C)[C@@H]1C(F)(F)F | 0.0 |
| C=CCNS(=O)(=O)[C@@]1(Cl)SC[C@H](P(C)C)[C@H]1C(F)(F)F | 0.8 |
| C=CCNS(=O)(=O)[C@@]1(Cl)SC[C@H](P(C)C)[C@@H]1C(F)(F)F | 1.5 |
| C=CCNS(=O)(=O)[C@@]1(Cl)SC[C@@H](P(C)C)[C@H]1C(F)(F)F | 4.5 |

C5H11NOS2 (±0.4 kcal/mol)

| isomer | relative enthalpy (kcal/mol) |
| --- | --- |
| CC[C@@H](S)C(=O)NCS | 0.0 |
| CN(C)CSC(=O)CS | 19.6 |
| CO/C(CS)=N/CSC | 28.2 |
| CN(C)COC(=S)CS | 29.9 |
| CN(/C=C/S)C[S@@](C)=O | 50.2 |

C10H11ClOS (±0.2 kcal/mol)

| isomer | relative enthalpy (kcal/mol) |
| --- | --- |
| C=C[C@@H](OC/C=C/Cl)c1cccs1 | 0.0 |
| C=C[C@@H](OC/C=C\Cl)c1cccs1 | 0.2 |

C7H11NO3 (±0.2 kcal/mol)

| isomer | relative enthalpy (kcal/mol) |
| --- | --- |
| C=C(CN)CO/C=C/C(=O)O | 0.0 |
| C=C(CN)CO/C=C\C(=O)O | 3.8 |

C12H21NO2 (±0.2 kcal/mol)

| isomer | relative enthalpy (kcal/mol) |
| --- | --- |
| CC(=O)N[C@@H]1C[C@H](C(C)(C)C)CCC1=O | 0.0 |
| CC(=O)N[C@@H]1C[C@@H](C(C)(C)C)CCC1=O | 2.2 |

C10H10BrF3N2O4 (±0.3 kcal/mol)

| isomer | relative enthalpy (kcal/mol) |
| --- | --- |
| OCCc1nnc2c(c1OC(F)(F)F)O[C@@H](CO)[C@@H]2Br | 0.0 |
| OCCc1nnc2c(c1OC(F)(F)F)O[C@@H](CO)[C@H]2Br | 0.8 |